# Tautomeric equilibria (calculated, gas phase, 298.15 K, machine-learned potential, ±0.6 kcal/mol)

tautomer A: tautomer B; ΔH (A to B) (kcal/mol); ΔG (A to B) (kcal/mol)
NCC(=O)OC(=O)COc1ccccc1: N=CC(O)OC(O)=COc1ccccc1; 36.5; 36.9
NCC(=O)OC(=O)COc1ccccc1: N=CC(O)OC(=O)COc1ccccc1; 12.6; 13.4
NCC(=O)OC(=O)COc1ccccc1: NC=C(O)OC(=O)COc1ccccc1; 15.9; 16.5
NCC(=O)OC(=O)COc1ccccc1: NCC(=O)OC(O)=COc1ccccc1; 17.5; 16.8
NCCC(=O)OC(=O)CB(O)O: NCC=C(O)OC(O)=CB(O)O; 32.1; 33.5
NCCC(=O)OC(=O)CB(O)O: NCCC(=O)OC(O)=CB(O)O; 11.9; 12.6
NCCC(=O)OC(=O)CB(O)O: NCC=C(O)OC(=O)CB(O)O; 12.0; 12.9
O=C(CC1CC1)OC(=O)C[N+](=O)[O-]: O=C(C=[N+]([O-])O)OC(=O)CC1CC1; 8.8; 8.9
O=C(CC1CC1)OC(=O)C[N+](=O)[O-]: O=C(CC1CC1)OC(O)=C[N+](=O)[O-]; 7.2; 7.9
O=C(CC1CC1)OC(=O)C[N+](=O)[O-]: [O-][N+](O)=C=C(O)OC(O)=CC1CC1; 74.9; 74.8
O=C(CC1CC1)OC(=O)C[N+](=O)[O-]: O=C(C[N+](=O)[O-])OC(O)=CC1CC1; 17.4; 17.2
O=C(CCCO)OC(=O)CC1CO1: O=C(CCCO)OC(O)=CC1CO1; 17.0; 16.1
O=C(CCCO)OC(=O)CC1CO1: OCCC=C(O)OC(O)=CC1CO1; 35.9; 36.1
O=C(CCCO)OC(=O)CC1CO1: O=C(CC1CO1)OC(O)=CCCO; 16.4; 16.6